Enthalpies of isomers (calculated, isolated molecules, 298.15 K)

C9H15F3O2 (±1 kJ/mol):

| isomer | ΔH relative to the lowest isomer listed (kJ/mol) |
| --- | --- |
| CCO[C@@H]1CCCC[C@@H]1OC(F)(F)F | 4 |
| CCO[C@@H]1CCCC[C@H]1OC(F)(F)F | 0 |

C10H9BrF4 (±3 kJ/mol):

| isomer | ΔH relative to the lowest isomer listed (kJ/mol) |
| --- | --- |
| FCC[C@@H](Br)c1ccc(C(F)(F)F)cc1 | 17 |
| F[C@@H](Br)CCc1ccc(C(F)(F)F)cc1 | 13 |
| Fc1ccc([C@@H](Br)CCC(F)(F)F)cc1 | 0 |

C12H14N2 (±1 kJ/mol):

| isomer | ΔH relative to the lowest isomer listed (kJ/mol) |
| --- | --- |
| NC[C@H]1C=C[C@@H](c2ccncc2)C=C1 | 1 |
| NC[C@H]1C=C[C@H](c2ccncc2)C=C1 | 0 |